Electron affinities of radicals (calculated, isolated molecules, 298.15 K, machine-learned potential, ±0.5 kcal/mol)

radical,anion,electron affinity (kcal/mol)
[O]C(=O)c1cc(CO)[nH]n1,O=C([O-])c1cc(CO)[nH]n1,81.0
[O]Cc1cc(C(=O)O)n[nH]1,O=C(O)c1cc(C[O-])[nH]n1,71.5
O=C(O)C1=N[N]C(CO)=C1,O=C(O)c1cc(CO)[n-]n1,97.3
CS[N]C(=O)N[Si](C)(C)C,CS[N-]C(=O)N[Si](C)(C)C,49.0
CSNC(=O)[N][Si](C)(C)C,CSNC(=O)[N-][Si](C)(C)C,71.2
O=C(O)C(=O)[CH]C(=O)C(=O)O,O=C(O)C(=O)[CH-]C(=O)C(=O)O,92.5